**Computed isomers (isolated molecules, 298.15 K)**

C7H10S (±0.8 kJ/mol)

isomer,enthalpy above the lowest of these (kJ/mol)
C=C(/C=C\S)C1CC1,8
C=C(/C=C/S)C1CC1,0

C12H13BN4O4 (±4 kJ/mol)

isomer,enthalpy above the lowest of these (kJ/mol)
CCc1cnc([N+](=O)[O-])nc1Cc1cncc(B(O)O)c1,19
CCC(=O)c1c(NN(C)C#N)cc(B(O)O)c2oncc12,0

C11H10ClN3 (±3 kJ/mol)

isomer,enthalpy above the lowest of these (kJ/mol)
N#Cc1ccc(C[C@](N)(C#N)CCl)cc1,40
NCc1nccc(-c2ccc(Cl)cc2)n1,0